Computed conformers (isolated molecules, atoms numbered as in the SMILES, hydrogens last, from a machine-learned potential, ±0.1 kcal/mol)

**C[C@@H]1N[C@@H](/C=N/OC=O)N[C@H]2SCCC[C@H]12**

conformer: shape | relative energy (kcal/mol)
1: N3-C4-C5-N6 111°; C5-N6-O7-C8 -177°; N6-O7-C8-O9 -179°; C1 on C2 axial; C5 on C4 equatorial; S12 on C11 equatorial; C15 on C16 equatorial; N10 on C11 equatorial; C2 on C16 equatorial | 0.00
2: N3-C4-C5-N6 22°; C5-N6-O7-C8 -173°; N6-O7-C8-O9 3°; C1 on C2 axial; C5 on C4 equatorial; S12 on C11 equatorial; C15 on C16 equatorial; N10 on C11 equatorial; C2 on C16 equatorial | 1.03
3: N3-C4-C5-N6 -22°; C5-N6-O7-C8 176°; N6-O7-C8-O9 -2°; C1 on C2 axial; C5 on C4 equatorial; S12 on C11 equatorial; C15 on C16 equatorial; N10 on C11 equatorial; C2 on C16 equatorial | 1.15
4: N3-C4-C5-N6 -102°; C5-N6-O7-C8 -175°; N6-O7-C8-O9 2°; C1 on C2 axial; C5 on C4 equatorial; S12 on C11 equatorial; C15 on C16 equatorial; N10 on C11 equatorial; C2 on C16 equatorial | 1.55
5: N3-C4-C5-N6 118°; C5-N6-O7-C8 -179°; N6-O7-C8-O9 -180°; C1 on C2 axial; C5 on C4 equatorial; S12 on C11 equatorial; C15 on C16 equatorial; N10 on C11 equatorial; C2 on C16 equatorial | 1.99

**C[C@@H]1N[C@@H](/C=N\OC=O)N[C@@H]2SCCC[C@H]12**

1: N3-C4-C5-N6 -67°; C5-N6-O7-C8 -179°; N6-O7-C8-O9 -179°; C1 on C2 equatorial; C5 on C4 axial; S12 on C11 equatorial; C15 on C16 axial; N10 on C11 axial; C2 on C16 equatorial | 0.00
2: N3-C4-C5-N6 -167°; C5-N6-O7-C8 179°; N6-O7-C8-O9 180°; C1 on C2 equatorial; C5 on C4 axial; S12 on C11 equatorial; C15 on C16 axial; N10 on C11 axial; C2 on C16 equatorial | 0.29
3: N3-C4-C5-N6 -70°; C5-N6-O7-C8 -175°; N6-O7-C8-O9 1°; C1 on C2 equatorial; C5 on C4 axial; S12 on C11 equatorial; C15 on C16 axial; N10 on C11 axial; C2 on C16 equatorial | 2.47
4: N3-C4-C5-N6 -168°; C5-N6-O7-C8 177°; N6-O7-C8-O9 -1°; C1 on C2 equatorial; C5 on C4 axial; S12 on C11 equatorial; C15 on C16 axial; N10 on C11 axial; C2 on C16 equatorial | 2.55

**C[C@@H]1N[C@@H](CCCc2nc(B(O)O)ns2)CC[C@H]1O**

1: N3-C4-C5-C6 -82°; C4-C5-C6-C7 61°; C5-C6-C7-C8 67°; C6-C7-C8-N9 71°; N9-C10-B11-O12 -1°; C1 on C2 axial; C5 on C4 equatorial; O19 on C18 axial | 0.00
2: N3-C4-C5-C6 -45°; C4-C5-C6-C7 -56°; C5-C6-C7-C8 -176°; C6-C7-C8-N9 74°; N9-C10-B11-O12 0°; C1 on C2 equatorial; C5 on C4 axial; O19 on C18 equatorial | 1.53
3: N3-C4-C5-C6 -63°; C4-C5-C6-C7 -179°; C5-C6-C7-C8 -178°; C6-C7-C8-N9 89°; N9-C10-B11-O12 0°; C1 on C2 axial; C5 on C4 equatorial; O19 on C18 axial | 1.53
4: N3-C4-C5-C6 -63°; C4-C5-C6-C7 172°; C5-C6-C7-C8 -64°; C6-C7-C8-N9 135°; N9-C10-B11-O12 -179°; C1 on C2 axial; C5 on C4 equatorial; O19 on C18 axial | 2.35
5: N3-C4-C5-C6 -78°; C4-C5-C6-C7 62°; C5-C6-C7-C8 65°; C6-C7-C8-N9 78°; N9-C10-B11-O12 -180° | 4.77

**C[C@@H]1N[C@H](CCCc2nc(B(O)O)ns2)CC[C@@H]1O**

1: N3-C4-C5-C6 -67°; C4-C5-C6-C7 174°; C5-C6-C7-C8 -67°; C6-C7-C8-N9 -59°; N9-C10-B11-O12 -180°; C1 on C2 equatorial; C5 on C4 equatorial; O19 on C18 axial | 0.00
2: N3-C4-C5-C6 175°; C4-C5-C6-C7 -175°; C5-C6-C7-C8 -179°; C6-C7-C8-N9 149°; N9-C10-B11-O12 -180°; C1 on C2 equatorial; C5 on C4 equatorial; O19 on C18 axial | 1.03
3: N3-C4-C5-C6 -53°; C4-C5-C6-C7 94°; C5-C6-C7-C8 -175°; C6-C7-C8-N9 175°; N9-C10-B11-O12 -1°; C1 on C2 equatorial; C5 on C4 equatorial; O19 on C18 axial | 1.46
4: N3-C4-C5-C6 -42°; C4-C5-C6-C7 -63°; C5-C6-C7-C8 -60°; C6-C7-C8-N9 135°; N9-C10-B11-O12 -179°; C1 on C2 equatorial; C5 on C4 equatorial; O19 on C18 axial | 2.74
5: N3-C4-C5-C6 100°; C4-C5-C6-C7 -64°; C5-C6-C7-C8 77°; C6-C7-C8-N9 -123°; N9-C10-B11-O12 160°; C1 on C2 equatorial; C5 on C4 equatorial; O19 on C18 axial; hydrogen bond O19-H···N3 2.24 Å | 4.51